**Spiral of single atoms of H, Na and O, Na10H12O7, computed**

Start (Å):
H -0.41 0.91 -0.02
H -1.59 -0.03 0.00
Na -1.10 -1.45 0.01
Na 0.08 -2.33 0.01
Na 1.58 -1.91 -0.07
H 2.73 -0.98 0.04
H 2.94 0.56 -0.05
H 2.44 2.03 -0.10
H 1.48 3.20 0.01
Na 0.04 3.70 -0.09
O -1.45 3.50 0.06
H -2.81 2.89 0.10
Na -3.84 1.71 0.01
H -4.41 0.41 -0.03
H -4.39 -1.29 0.07
H -3.96 -2.61 0.02
Na -3.05 -3.96 -0.00
H -1.69 -4.65 -0.01
O -0.21 -5.13 0.05
O 1.19 -5.17 -0.05
O 2.76 -4.68 -0.02
Na 4.08 -3.72 -0.04
Na 4.96 -2.70 -0.10
Na 5.66 -1.30 -0.10
O 5.90 0.23 0.02
O 5.85 1.84 0.04
H 5.31 3.19 0.02
Na 4.36 4.42 -0.03
O 3.27 5.66 0.03

Relaxed: Na10H6O7 and 3 H2 (hydrogen)
Energy released: 6541 kJ/mol, ±2%

Heated to 2200 K, 1.5 ps at each temperature: Na9H6O7, 3 H2 (hydrogen) and Na

**Spring of single atoms of H and Li, H12Li12**

Start (Å):
Li 1.56 1.17 0.27
H 0.67 1.93 0.42
Li -0.71 1.96 0.69
H -1.80 1.01 1.16
Li -2.01 -0.25 1.45
H -1.57 -1.31 1.71
Li -0.42 -2.08 1.89
H 0.96 -1.73 2.20
Li 1.90 -0.99 2.46
H 2.15 0.30 2.68
Li 1.43 1.39 3.15
H 0.17 2.00 3.33
Li -0.93 1.78 3.53
H -1.93 0.76 3.86
Li -1.95 -0.58 4.21
H -1.25 -1.72 4.39
Li -0.17 -2.12 4.75
H 1.13 -1.62 5.02
Li 1.85 -0.53 5.25
H 1.99 0.77 5.50
Li 1.09 1.77 5.75
H -0.11 2.03 6.12
Li -1.39 1.57 6.45
H -2.06 0.49 6.70

Relaxed: H12Li12
Energy released: 380 kcal/mol, ±2%

Heated to 2200 K, 1.5 ps at each temperature: H5Li5, H3Li3, HLi2, 2 HLi and H

**Star of single atoms of Si, Si21**

Start (Å):
Si (0.06, 7.03, 0.03); Si (-0.57, 5.10, 0.09); Si (-1.23, 3.16, -0.05); Si (-1.84, 1.26, -0.03); Si (-2.49, -0.69, 0.11); Si (-3.14, -2.58, 0.12); Si (-3.78, -4.56, 0.01); Si (-1.83, -4.10, -0.02); Si (-0.23, -2.83, -0.07); Si (1.58, -1.71, -0.04); Si (3.15, -0.48, 0.12); Si (4.81, 0.78, -0.06); Si (6.45, 1.95, 0.10); Si (3.09, 2.21, -0.06); Si (1.01, 2.17, 0.09); Si (-3.10, 2.29, -0.00); Si (-5.09, 2.18, 0.01); Si (-4.74, 0.69, 0.04); Si (1.90, -4.26, 0.03); Si (3.47, -5.30, 0.03); Si (3.12, -2.67, 0.05)

Relaxed: Si21
Energy released: 3493 kJ/mol, ±2%

Relaxed positions (Å):
Si 0.76 4.81 1.53
Si 1.01 3.62 -0.40
Si 0.00 2.37 -2.11
Si -0.59 -0.25 1.26
Si -2.83 -1.00 1.26
Si -2.66 -3.16 0.45
Si -3.42 -5.19 -0.14
Si -1.23 -5.11 0.50
Si -0.23 -3.05 0.71
Si 1.14 -1.61 1.94
Si 3.35 -0.70 2.07
Si 2.70 0.76 0.18
Si 3.55 2.78 -0.82
Si 2.79 3.90 1.03
Si 0.43 1.01 -0.30
Si -2.27 2.06 -1.50
Si -4.54 1.82 -1.88
Si -3.31 0.37 -0.57
Si 0.51 -1.45 -0.75
Si 2.42 -0.64 -1.94
Si 3.06 -1.68 -0.02

**Table of single atoms of C, C22**

Start (Å):
C (-2.87, -1.90, 0.02); C (-1.41, -1.93, 0.00); C (-0.05, -1.97, -0.03); C (1.24, -1.82, 0.01); C (2.62, -1.95, 0.07); C (2.80, -0.85, -0.05); C (2.90, 0.56, 0.07); C (2.93, 1.91, -0.13); C (1.51, 1.90, -0.14); C (0.03, 1.93, -0.07); C (-1.19, 2.06, -0.11); C (-2.68, 1.89, -0.07); C (-2.83, 0.87, 0.03); C (-2.90, -0.49, -0.05); C (-2.89, -1.91, -1.49); C (-2.82, -1.95, -2.83); C (-2.90, 1.90, -1.40); C (-2.72, 1.84, -2.89); C (2.88, -2.01, -1.39); C (2.87, -1.90, -2.88); C (2.86, 1.97, -1.39); C (2.93, 1.83, -2.92)

Relaxed: C22
Energy released: 27.3 eV, ±2%